Computed reaction thermochemistry (gas phase, 298.15 K, ±3 kJ/mol)

{"reaction": "COC(C)(OC)C(C)=O + methanol (CO) ⇌ COC(C)(O)C(C)(OC)OC", "type": "addition of methanol to the carbonyl group", "heat_of_reaction_kj_per_mol": -36.1, "delta_g_kj_per_mol": 23.0}
{"reaction": "COC(C)(OC)C(C)=O + water (O) ⇌ COC(C)(OC)C(C)(O)O", "type": "hydration of the carbonyl group", "heat_of_reaction_kj_per_mol": -30.4, "delta_g_kj_per_mol": 23.0}
{"reaction": "COC(C)(OC)C(C)=O + chlorine (ClCl) ⇌ COC(C)(OCCl)C(C)=O + hydrogen chloride (Cl)", "type": "chlorination of a saturated carbon", "heat_of_reaction_kj_per_mol": -130.1, "delta_g_kj_per_mol": -126.8}
{"reaction": "COC(C)(OC)C(C)=O + methylamine (CN) ⇌ CN=C(C)C(C)(OC)OC + water (O)", "type": "imine formation with methylamine", "heat_of_reaction_kj_per_mol": -0.6, "delta_g_kj_per_mol": 4.5}
{"reaction": "COC(C)(OC)C(C)=O + methane (C) ⇌ acetone (CC(C)=O) + COC(C)OC", "type": "exchange of groups with methane", "heat_of_reaction_kj_per_mol": 8.8, "delta_g_kj_per_mol": -3.0}
{"reaction": "COC(C)(OC)C(C)=O + methane (C) ⇌ ethane (CC) + COC(C)(C=O)OC", "type": "exchange of groups with methane", "heat_of_reaction_kj_per_mol": 42.9, "delta_g_kj_per_mol": 38.1}
{"reaction": "COC(C)(OC)C(C)=O + chlorine (ClCl) ⇌ COC(CCl)(OC)C(C)=O + hydrogen chloride (Cl)", "type": "chlorination of a saturated carbon", "heat_of_reaction_kj_per_mol": -114.0, "delta_g_kj_per_mol": -110.6}
{"reaction": "COC(C)(OC)C(C)=O + hydrogen ([H][H]) ⇌ COC(C)(OC)C(C)O", "type": "hydrogenation of the C=O bond", "heat_of_reaction_kj_per_mol": -71.8, "delta_g_kj_per_mol": -30.8}
{"reaction": "COC(C)(OC)C(C)C + chlorine (ClCl) ⇌ COC(C)(OC)C(C)CCl + hydrogen chloride (Cl)", "type": "chlorination of a saturated carbon", "heat_of_reaction_kj_per_mol": -119.9, "delta_g_kj_per_mol": -118.5}
{"reaction": "COC(C)(OC)C(C)C + chlorine (ClCl) ⇌ COC(C)(OC)C(C)(C)Cl + hydrogen chloride (Cl)", "type": "chlorination of a saturated carbon", "heat_of_reaction_kj_per_mol": -117.7, "delta_g_kj_per_mol": -114.5}
{"reaction": "COC(C)(OC)C(C)C + methane (C) ⇌ ethane (CC) + CCC(C)(OC)OC", "type": "exchange of groups with methane", "heat_of_reaction_kj_per_mol": 14.2, "delta_g_kj_per_mol": 8.6}
{"reaction": "COC(C)(OC)C(C)C + methane (C) ⇌ isobutane (CC(C)C) + COC(C)OC", "type": "exchange of groups with methane", "heat_of_reaction_kj_per_mol": 22.2, "delta_g_kj_per_mol": 11.9}
{"reaction": "COC(C)(OC)C1CC1 + chlorine (ClCl) ⇌ COC(C)(OC)C1CC1Cl + hydrogen chloride (Cl)", "type": "chlorination of a saturated carbon", "heat_of_reaction_kj_per_mol": -122.0, "delta_g_kj_per_mol": -120.0}
{"reaction": "COC(C)(OC)C1CC1 + hydrogen ([H][H]) ⇌ COC(C)(OC)C(C)C", "type": "opening of the three-membered ring with hydrogen", "heat_of_reaction_kj_per_mol": -152.2, "delta_g_kj_per_mol": -117.9}
{"reaction": "COC(C)(OC)C1CC1 + methane (C) ⇌ methylcyclopropane (CC1CC1) + COC(C)OC", "type": "exchange of groups with methane", "heat_of_reaction_kj_per_mol": 29.4, "delta_g_kj_per_mol": 17.5}
{"reaction": "COC(C)(OC)C1CC1 + chlorine (ClCl) ⇌ COC(C)(OC)C1(Cl)CC1 + hydrogen chloride (Cl)", "type": "chlorination of a saturated carbon", "heat_of_reaction_kj_per_mol": -121.8, "delta_g_kj_per_mol": -117.3}
{"reaction": "COC(C)(OC)C1CC1 + hydrogen ([H][H]) ⇌ CCCC(C)(OC)OC", "type": "opening of the three-membered ring with hydrogen", "heat_of_reaction_kj_per_mol": -138.7, "delta_g_kj_per_mol": -106.2}
{"reaction": "COC(C)(OC)N(C)C + chlorine (ClCl) ⇌ COC(C)(OC)N(C)CCl + hydrogen chloride (Cl)", "type": "chlorination of a saturated carbon", "heat_of_reaction_kj_per_mol": -144.8, "delta_g_kj_per_mol": -142.2}
{"reaction": "COC(C)(OC)N(C)C + methane (C) ⇌ ethane (CC) + COC(OC)N(C)C", "type": "exchange of groups with methane", "heat_of_reaction_kj_per_mol": 19.7, "delta_g_kj_per_mol": 13.8}
{"reaction": "COC(C)(OC)N(C)C + chlorine (ClCl) ⇌ COC(CCl)(OC)N(C)C + hydrogen chloride (Cl)", "type": "chlorination of a saturated carbon", "heat_of_reaction_kj_per_mol": -109.7, "delta_g_kj_per_mol": -106.3}
{"reaction": "COC(C)(OC)P(C)C + methane (C) ⇌ ethane (CC) + COC(OC)P(C)C", "type": "exchange of groups with methane", "heat_of_reaction_kj_per_mol": 20.7, "delta_g_kj_per_mol": 14.3}
{"reaction": "COC(C)(OC)P(C)C + chlorine (ClCl) ⇌ COC(CCl)(OC)P(C)C + hydrogen chloride (Cl)", "type": "chlorination of a saturated carbon", "heat_of_reaction_kj_per_mol": -108.1, "delta_g_kj_per_mol": -102.9}
{"reaction": "COC(C)(OC)P(C)C + chlorine (ClCl) ⇌ COC(C)(OCCl)P(C)C + hydrogen chloride (Cl)", "type": "chlorination of a saturated carbon", "heat_of_reaction_kj_per_mol": -131.6, "delta_g_kj_per_mol": -126.1}
{"reaction": "COC(C)(OC)S(C)=O + chlorine (ClCl) ⇌ COC(CCl)(OC)S(C)=O + hydrogen chloride (Cl)", "type": "chlorination of a saturated carbon", "heat_of_reaction_kj_per_mol": -105.1, "delta_g_kj_per_mol": -101.1}
{"reaction": "COC(C)(OC)S(C)=O + methane (C) ⇌ ethane (CC) + COC(OC)S(C)=O", "type": "exchange of groups with methane", "heat_of_reaction_kj_per_mol": 30.4, "delta_g_kj_per_mol": 25.0}
{"reaction": "COC(C)(OC)S(C)=O + chlorine (ClCl) ⇌ COC(C)(OC)S(=O)CCl + hydrogen chloride (Cl)", "type": "chlorination of a saturated carbon", "heat_of_reaction_kj_per_mol": -95.0, "delta_g_kj_per_mol": -92.5}
{"reaction": "COC(C)(OC)SC + chlorine (ClCl) ⇌ COC(C)(OC)SCCl + hydrogen chloride (Cl)", "type": "chlorination of a saturated carbon", "heat_of_reaction_kj_per_mol": -111.2, "delta_g_kj_per_mol": -106.9}
{"reaction": "COC(C)(OC)SC + chlorine (ClCl) ⇌ COC(C)(OCCl)SC + hydrogen chloride (Cl)", "type": "chlorination of a saturated carbon", "heat_of_reaction_kj_per_mol": -127.9, "delta_g_kj_per_mol": -125.4}
{"reaction": "COC(C)(OC)SC + hydrogen peroxide (OO) ⇌ COC(C)(OC)S(C)=O + water (O)", "type": "oxidation of the sulfur atom with hydrogen peroxide", "heat_of_reaction_kj_per_mol": -210.9, "delta_g_kj_per_mol": -205.2}
{"reaction": "COC(C)(OC)SC + methane (C) ⇌ ethane (CC) + COC(OC)SC", "type": "exchange of groups with methane", "heat_of_reaction_kj_per_mol": 30.3, "delta_g_kj_per_mol": 23.7}
{"reaction": "COC(C)(OC)[N+](=O)[O-] + 3 hydrogen ([H][H]) ⇌ COC(C)(N)OC + 2 water (O)", "type": "reduction of the nitro group with hydrogen", "heat_of_reaction_kj_per_mol": -461.3, "delta_g_kj_per_mol": -446.2}
{"reaction": "COC(C)(OC)[N+](=O)[O-] + chlorine (ClCl) ⇌ COC(CCl)(OC)[N+](=O)[O-] + hydrogen chloride (Cl)", "type": "chlorination of a saturated carbon", "heat_of_reaction_kj_per_mol": -101.5, "delta_g_kj_per_mol": -98.3}
{"reaction": "COC(C)(OC)[N+](=O)[O-] + methane (C) ⇌ ethane (CC) + COC(OC)[N+](=O)[O-]", "type": "exchange of groups with methane", "heat_of_reaction_kj_per_mol": 33.8, "delta_g_kj_per_mol": 27.6}
{"reaction": "COC(C)(OC)[N+](=O)[O-] + chlorine (ClCl) ⇌ COC(C)(OCCl)[N+](=O)[O-] + hydrogen chloride (Cl)", "type": "chlorination of a saturated carbon", "heat_of_reaction_kj_per_mol": -124.4, "delta_g_kj_per_mol": -119.9}